Relaxed molecules, calculated positions (Å). Atoms in no particular order

29
C9H18ClN
H -0.603 1.335 -0.342
H 1.243 2.303 1.990
H -0.181 0.855 2.044
C 0.509 -0.330 -1.120
C 1.265 2.710 0.984
H -1.560 -0.834 -1.446
C 1.725 2.280 -1.293
H 0.605 0.110 -2.111
H 0.051 -2.547 0.481
C -2.020 -2.955 0.207
C 0.302 0.757 -0.066
H 2.100 3.404 0.926
C -0.852 -1.991 0.207
H -2.931 -2.467 -0.134
N 1.456 1.660 -0.004
H -1.223 -1.351 2.239
H -2.027 -0.386 1.011
H 1.452 -0.839 -0.900
H 0.336 3.280 0.814
H 0.975 -0.394 1.602
C 0.051 0.102 1.292
H -2.188 -3.369 1.199
H 2.530 3.004 -1.173
C -1.092 -0.906 1.249
C -0.634 -1.339 -1.151
H 0.846 2.809 -1.695
H -0.434 -2.099 -1.907
H 2.050 1.545 -2.022
Cl -1.752 -4.352 -0.879

Bonds of each atom but hydrogen, with their lengths:
C4: H8 1.089, C11 1.528, H18 1.094, C25 1.525
C5: H2 1.085, H12 1.087, N15 1.454, H19 1.103
C7: N15 1.455, H23 1.089, H26 1.102, H28 1.085
C10: C13 1.514, H14 1.088, H22 1.088, Cl29 1.790
C11: H1 1.109, C4 1.528, N15 1.467, C21 1.528
C13: H9 1.095, C10 1.514, C24 1.523, C25 1.522
N15: C5 1.454, C7 1.455, C11 1.467
C21: H3 1.089, C11 1.528, H20 1.094, C24 1.525
C24: C13 1.523, H16 1.093, H17 1.096, C21 1.525
C25: C4 1.525, H6 1.095, C13 1.522, H27 1.090
Cl29: C10 1.790

SMILES: CN(C)[C@@H]1CC[C@@H](CCl)CC1

Atoms in the order of the SMILES: C7, N15, C5, C11, C21, C24, C13, C10, Cl29, C25, C4

---

23
C10H10ClNO
H 2.440 1.108 1.207
H -1.082 1.377 3.066
H -1.114 1.612 0.009
H -0.912 -3.545 -1.405
H 1.537 0.748 -1.460
H 0.243 -0.380 1.843
C -1.582 1.540 2.115
Cl -2.843 0.278 1.972
C 0.999 -0.190 -1.450
C -0.617 1.456 0.965
C 0.361 0.242 0.954
C 0.645 2.322 1.150
N 1.446 1.218 1.081
C 0.252 -2.181 -2.587
H -2.087 2.501 2.136
C 0.368 -0.610 -0.280
H 1.436 -0.641 -3.499
C -0.318 -1.825 -0.273
H 0.210 -2.789 -3.479
H -0.811 -2.152 0.633
C 0.941 -0.974 -2.597
O 0.864 3.491 1.322
C -0.377 -2.605 -1.421

Bonds of each atom but hydrogen, with their lengths:
C7: H2 1.087, Cl8 1.790, C10 1.504, H15 1.086
Cl8: C7 1.790
C9: H5 1.081, C16 1.394, C21 1.391
C10: H3 1.089, C7 1.504, C11 1.559, C12 1.542
C11: H6 1.091, C10 1.559, N13 1.465, C16 1.500
C12: C10 1.542, N13 1.366, O22 1.202
N13: H1 1.008, C11 1.465, C12 1.366
C14: H19 1.080, C21 1.390, C23 1.391
C16: C9 1.394, C11 1.500, C18 1.395
C18: C16 1.395, H20 1.082, C23 1.389
C21: C9 1.391, C14 1.390, H17 1.081
O22: C12 1.202
C23: H4 1.082, C14 1.391, C18 1.389

Double bond: C12=O22
Aromatic bonds: C9:C16, C9:C21, C14:C21, C14:C23, C16:C18, C18:C23

SMILES: O=C1N[C@H](c2ccccc2)[C@H]1CCl

Atoms in the order of the SMILES: O22, C12, N13, C11, C16, C9, C21, C14, C23, C18, C10, C7, Cl8